Distorted molecules, calculated positions (Å) and forces (eV/Å, ±0.009). Atoms in the order of the SMILES, hydrogens last

## N=C(CCN)Oc1ccccc1

Energy above the relaxed shape: 8.859 eV

atom,x (Å),y (Å),z (Å),Fx (eV/Å),Fy (eV/Å),Fz (eV/Å)
N1,-0.818,0.681,-1.806,12.144,-17.801,-14.126
C2,-0.383,-0.629,-1.410,-3.835,5.927,0.531
C3,0.130,-1.790,-2.171,3.060,0.604,11.030
C4,1.663,-1.869,-1.846,-2.286,0.627,9.156
N5,2.331,-0.641,-1.607,4.468,3.140,-1.513
O6,-0.621,-1.048,-0.133,0.779,2.231,1.004
C7,-0.751,0.087,0.718,0.850,0.272,3.145
C8,-1.858,0.099,1.530,-4.010,-0.592,1.625
C9,-2.263,1.066,2.486,11.111,1.724,-5.016
C10,-1.191,2.117,2.665,-2.091,-5.573,-2.625
C11,0.031,2.094,2.041,-2.408,-2.812,-0.705
C12,0.262,1.028,1.161,-1.112,-0.528,-2.532
H13,-1.195,1.129,-1.267,-9.108,10.645,14.308
H14,-0.352,-2.623,-1.933,-2.016,-3.408,0.162
H15,0.270,-1.398,-2.932,0.419,4.812,-14.301
H16,2.154,-2.581,-2.292,2.366,-3.745,-3.070
H17,1.721,-2.240,-0.547,-0.441,0.146,-3.617
H18,2.478,-0.085,-2.487,-0.786,-0.509,0.763
H19,3.466,-0.682,-1.351,-4.046,-0.799,-0.451
H20,-2.643,-0.664,1.527,0.581,-0.373,-1.002
H21,-3.072,1.113,2.990,-5.428,-0.050,3.197
H22,-1.540,2.739,3.306,-1.170,4.803,4.016
H23,0.723,2.847,2.116,1.548,1.532,0.396
H24,1.055,1.154,0.480,1.413,-0.275,-0.374

## CC(=O)O[C@@H]1CCC=C[C@H]1c1ccco1

Energy above the relaxed shape: 1.898 eV

atom,x (Å),y (Å),z (Å),Fx (eV/Å),Fy (eV/Å),Fz (eV/Å)
C1,-1.255,4.049,-0.181,1.316,-2.731,-0.860
C2,-1.355,2.602,0.400,-2.238,-1.325,-0.289
O3,-2.218,2.135,1.137,0.775,1.804,0.064
O4,-0.576,1.723,-0.231,1.477,1.209,-0.865
C5,-0.551,0.365,0.180,1.969,0.060,0.871
C6,0.249,0.212,1.516,0.395,0.770,-1.477
C7,1.701,0.731,1.371,-2.621,1.117,-1.204
C8,2.285,0.373,0.073,0.693,-2.936,-2.931
C9,1.632,-0.261,-1.023,1.417,2.387,4.250
C10,0.135,-0.394,-0.966,1.832,-3.514,4.587
C11,-0.233,-1.900,-0.821,4.074,2.841,0.285
C12,0.506,-2.980,-0.468,3.145,0.100,1.510
C13,-0.375,-4.059,-0.554,-1.439,2.555,-0.784
C14,-1.564,-3.577,-0.974,0.574,0.298,-0.168
O15,-1.411,-2.239,-1.146,-4.335,-0.290,-1.160
H16,-0.246,4.435,0.033,-0.441,-0.068,-0.412
H17,-1.451,3.923,-1.298,0.414,0.448,1.552
H18,-1.984,4.617,0.299,-1.177,1.018,0.581
H19,-1.531,-0.004,0.313,-1.175,-0.257,0.080
H20,-0.238,0.731,2.322,-0.398,0.023,0.260
H21,0.296,-0.838,1.706,-0.113,-0.755,0.347
H22,1.705,1.815,1.408,-0.247,0.515,0.056
H23,2.221,0.480,2.238,1.361,-0.948,1.090
H24,3.394,0.397,0.035,-0.747,0.202,-0.223
H25,2.254,-0.610,-1.832,-0.341,0.015,-0.259
H26,-0.212,-0.066,-1.812,-2.400,1.749,-4.807
H27,1.593,-3.032,-0.062,-2.253,0.349,-1.009
H28,-0.218,-5.012,-0.385,1.003,-4.431,0.906
H29,-2.481,-3.996,-1.297,-0.519,-0.205,0.010